**Geometry, calculated (gas phase, Å, at the energy minimum)**

CS(=O)(=O)[C@H]1CCC(=O)[C@@H](F)C1, C7H11FO3S

Rotational constants (GHz): 1.640, 0.501, 0.431

23
CS(=O)(=O)[C@H]1CCC(=O)[C@@H](F)C1 C7H11FO3S
H 1.9137 -0.4855 -1.9023
O 0.5337 -1.9785 2.2254
H -0.5734 -0.1197 3.9646
O -1.7680 -1.2640 1.6135
C 0.2596 -0.2287 0.3195
H 1.2760 0.0896 0.5707
H -0.6140 1.7515 0.5863
H 0.9168 -2.1613 -0.3825
H -0.9903 1.1353 2.7707
H 1.0004 1.9073 -1.2659
C -0.5832 0.9514 -0.1522
F -0.7894 2.5527 -1.8795
O -0.4311 0.5332 -3.5849
H -1.6061 0.6182 -0.3345
C 0.8715 -0.7827 -2.0516
S -0.3845 -0.9517 1.8260
C 0.3083 -1.3324 -0.7376
H 0.7313 0.7102 3.0802
C 0.0912 0.4298 -2.5044
H -0.7039 -1.7088 -0.8972
C -0.2905 0.3450 3.0228
H 0.8389 -1.5275 -2.8430
C -0.0072 1.5166 -1.4441

CN(C)/C=C/C=N/c1ccncc1, C10H13N3

Rotational constants (GHz): 3.056, 0.250, 0.239

26
CN(C)/C=C/C=N/c1ccncc1 C10H13N3
H -0.5160 -2.9649 -0.3151
C 0.4294 0.7876 0.6837
C 0.7186 -1.9201 -1.7440
C -0.5976 1.3629 1.3572
C 0.1628 -0.2806 -0.2366
C 1.2430 -2.0071 -3.0337
H -1.6086 1.0274 1.1534
H -2.5780 2.5525 2.4124
C 0.7695 2.9209 2.5917
C 0.8851 -3.0817 -3.8326
N 1.0881 -0.8494 -0.9220
H 1.2728 -3.1574 -4.8406
N -0.5147 2.3186 2.3188
H 0.6888 3.5342 3.4858
N 0.0749 -4.0732 -3.4433
H -0.8850 -0.5857 -0.3467
H -1.7103 4.0263 1.9519
H -1.6702 3.4548 3.6294
H -1.0464 -4.8028 -1.8843
H 1.9120 -1.2400 -3.3954
C -0.1182 -2.9540 -1.3205
H 1.4568 1.0946 0.8107
C -1.6779 3.1364 2.5886
H 1.5108 2.1446 2.7694
H 1.1129 3.5473 1.7615
C -0.4025 -3.9911 -2.1997

CC(C)COC(=O)CCCO, C8H16O3

Rotational constants (GHz): 2.638, 0.442, 0.414

27
CC(C)COC(=O)CCCO C8H16O3
H -3.2298 -0.0641 2.4742
H 2.9915 0.6216 -3.0469
H 1.3135 0.2485 -3.4046
H -0.2100 2.0058 -2.5347
C -1.1686 -0.7210 2.2527
C 0.3233 0.0312 -0.9681
H 1.7535 2.5941 -3.8901
O 0.4393 2.6708 -2.2871
H -1.5424 -1.3566 0.2197
H 2.4389 2.8525 -2.2859
H -0.2944 -2.0741 3.6959
H -1.8064 0.3681 0.4918
C -1.1776 -0.4805 0.7591
H -0.7602 0.1740 2.7289
H -0.6849 -2.8230 2.1479
C 1.6863 2.2912 -2.8410
H -3.0403 -1.8060 2.2620
O -0.5926 0.0149 -1.7570
H -2.6371 -1.0584 3.8047
C 1.7706 0.2700 -1.3134
H 2.2754 -0.6898 -1.1863
C -2.6033 -0.9197 2.7253
H 0.7278 -1.7728 2.2882
O 0.1705 -0.2049 0.3383
H 2.1912 0.9432 -0.5660
C 1.9646 0.8009 -2.7256
C -0.2989 -1.9160 2.6179

O=C(N[C@H]1CCCNC1)[C@H](CO)c1cccc(Cl)c1, C14H19ClN2O2

Rotational constants (GHz): 0.445, 0.180, 0.145

38
O=C(N[C@H]1CCCNC1)[C@H](CO)c1cccc(Cl)c1 C14H19ClN2O2
C 3.4744 2.4258 0.4211
C 2.9125 3.0863 1.5028
H 2.3935 -1.3294 -0.2680
H -1.6047 1.1986 -1.9309
C 0.4215 -1.2503 0.5041
C -3.8974 -0.3213 -2.3649
C 2.4722 -1.9476 1.7693
C -2.1548 0.8955 -1.0326
Cl 4.5874 3.2645 -0.6059
H -1.5981 -2.4977 -1.2654
H 0.9778 0.5555 2.6699
H 3.1719 4.1152 1.7018
H 1.5672 2.9008 3.1581
C 2.2607 0.4146 0.9510
H 1.9841 -1.7063 2.7185
C 1.9250 -1.0284 0.6730
H 3.5391 -1.7611 1.8817
H 1.3657 -3.4459 1.3911
O 2.3190 -3.3077 1.4463
H -2.1242 -0.7427 0.3616
C -3.6413 0.8001 -1.3610
H -1.9694 1.6498 -0.2657
C 2.0144 2.3975 2.3129
H -4.2020 0.5975 -0.4443
C 1.6876 1.0763 2.0405
H -3.8749 -1.9713 -1.1671
H -1.3883 -1.2892 -2.5339
N -3.3558 -1.6125 -1.9588
C 3.1610 1.1008 0.1394
C -1.9438 -1.5288 -1.6217
H 3.6214 0.6106 -0.7076
O -0.1681 -2.1751 1.0532
H 0.3120 0.4076 -0.6608
N -0.2083 -0.3781 -0.3089
C -1.6345 -0.4570 -0.5732
H -3.4340 -0.0603 -3.3208
H -4.0035 1.7503 -1.7573
H -4.9651 -0.4368 -2.5476

O=C(N[C@H]1CCCNC1)[C@@H](CO)c1cccc(Cl)c1, C14H19ClN2O2

Rotational constants (GHz): 0.412, 0.194, 0.154

38
O=C(N[C@H]1CCCNC1)[C@@H](CO)c1cccc(Cl)c1 C14H19ClN2O2
H 4.1366 0.5788 2.6772
H 1.7359 0.4987 2.1955
H 4.5179 0.7213 0.9617
H -2.0173 0.3045 -3.1699
H 3.1972 -1.6621 2.3165
C -3.8325 -1.4170 1.1629
C 3.8121 0.2941 1.6760
H -3.1472 1.5788 -2.7001
C -3.8510 -0.0508 1.3981
C -2.0939 1.3053 -2.7351
H -3.0299 -2.9669 -0.0774
H -3.1561 1.8909 0.8169
H 1.6611 -1.5042 -0.9997
O 0.5571 0.7268 -2.3706
H 1.3049 -1.6033 0.7396
C -1.5428 1.2761 -1.3076
C -3.1161 0.8298 0.6122
C -0.0616 0.8943 -1.3265
H -1.7000 -1.4289 -1.4763
O -1.4415 2.2608 -3.5352
H -0.0857 0.7988 0.6959
H 2.4091 1.9315 1.4230
C 3.8311 -1.2191 1.5313
C -2.3379 0.3388 -0.4334
H -4.4124 -2.0801 1.7868
C 2.4143 0.8412 1.4051
C -2.3114 -1.0378 -0.6730
H -1.6105 2.2893 -0.9038
N 0.5161 0.7820 -0.1110
H 2.4744 0.7667 -0.7497
Cl -4.8042 0.5767 2.7000
H 4.8424 -1.6006 1.6649
C 1.9884 -1.1760 -0.0141
N 3.3710 -1.5728 0.1950
H 3.4762 -2.5643 0.0352
C -3.0547 -1.9041 0.1165
C 1.8886 0.3444 0.0664
H -0.5275 1.9581 -3.5932

C=C(CO/C=C/C(C)=O)B(O)O, C7H11BO4

Rotational constants (GHz): 2.420, 0.335, 0.307

23
C=C(CO/C=C/C(C)=O)B(O)O C7H11BO4
H 0.9291 1.1660 0.1351
H -2.0210 -0.3740 1.6692
H 1.8076 -2.4994 -3.1881
C 0.0254 1.1747 2.0900
H -1.8595 -0.3955 -1.5679
H 1.1133 -2.1063 -4.7792
H 1.4937 2.6794 1.8093
H 0.7893 -0.4360 0.8888
O -1.0414 0.9495 4.3613
C 1.3317 -1.7226 -3.7882
C 0.7489 2.2373 2.4611
C 0.2977 0.5334 0.7622
C 0.2162 -0.6621 -1.7818
O -2.0390 -0.2717 2.6251
H 1.2115 -0.5537 -1.3785
H 0.6117 2.6842 3.4354
C 0.0577 -1.2778 -3.1179
O -1.0278 -1.4258 -3.6462
O -0.9518 0.3083 0.0887
B -1.0701 0.5833 3.0507
H 2.0320 -0.8897 -3.8544
H -1.7726 0.5644 4.8484
C -0.8826 -0.2660 -1.1231